Conformers of CC#CCSSCN(C)C (calculated, isolated molecules, atoms numbered as in the SMILES, hydrogens last, machine-learned potential, ±0.004 eV)

conformer  shape                                                                  ΔE (eV)
1          C3-C4-S5-S6 180°; C4-S5-S6-C7 91°; S5-S6-C7-N8 92°; S6-C7-N8-C9 64°    0.000
2          C3-C4-S5-S6 57°; C4-S5-S6-C7 82°; S5-S6-C7-N8 -67°; S6-C7-N8-C9 169°   0.016
3          C3-C4-S5-S6 -67°; C4-S5-S6-C7 92°; S5-S6-C7-N8 -159°; S6-C7-N8-C9 66°  0.016
4          C3-C4-S5-S6 69°; C4-S5-S6-C7 -91°; S5-S6-C7-N8 158°; S6-C7-N8-C9 -65°  0.016
5          C3-C4-S5-S6 -178°; C4-S5-S6-C7 -85°; S5-S6-C7-N8 69°; S6-C7-N8-C9 71°  0.023